Calculated reaction enthalpies from bond strengths (isolated molecules, 298.15 K, bond dissociation enthalpies in kJ/mol, ±2 kJ/mol):

CC(=O)OCN=CCS + hydrogen bromide, Br -> SCC=NCBr + acetic acid, CC(=O)O: ΔH -7 kJ/mol
  broken: C-O in CC(=O)OCN=CCS 326, Br-H in hydrogen bromide, Br 365
  formed: C-Br in SCC=NCBr 241, O-H in acetic acid, CC(=O)O 457

CC(C)(C)CC=NCF + hydrogen chloride, Cl -> CC(C)(C)Cl + CC=NCF: ΔH 9 kJ/mol
  broken: C-C in CC(C)(C)CC=NCF 317, Cl-H in hydrogen chloride, Cl 431
  formed: C-Cl in CC(C)(C)Cl 357, C-H in CC=NCF 382

CC(C)(C)CC=NCN + hydrogen bromide, Br -> NBr + CN=CCC(C)(C)C: ΔH 97 kJ/mol
  broken: N-C in CC(C)(C)CC=NCN 321, Br-H in hydrogen bromide, Br 365
  formed: N-Br in NBr 218, C-H in CN=CCC(C)(C)C 371